Conformers (calculated, gas phase, atoms numbered as in the SMILES, hydrogens last, ±0.1 kcal/mol)

**CC(C)[C@@]1(N(C)C)[C@H](C(=O)O)[C@@H]1C(F)(F)CSc1cc(O)[nH]n1**

conformer: shape | relative energy (kcal/mol)
1: C1-C2-C4-N5 93°; C2-C4-N5-C6 -66°; C4-C8-C9-O10 165°; C8-C9-O11-H38 5°; C8-C12-C13-F14 -174°; hydrogen bond O11-H···N5 1.75 Å | 0.00
2: C1-C2-C4-N5 136°; C2-C4-N5-C6 -70°; C4-C8-C9-O10 164°; C8-C9-O11-H38 4°; C8-C12-C13-F14 -174°; hydrogen bond O11-H···N5 1.77 Å | 0.22
3: C1-C2-C4-N5 -99°; C2-C4-N5-C6 -69°; C4-C8-C9-O10 158°; C8-C9-O11-H38 6°; C8-C12-C13-F14 57°; hydrogen bond O11-H···N5 1.80 Å | 2.00
4: C1-C2-C4-N5 142°; C2-C4-N5-C6 64°; C4-C8-C9-O10 -67°; C8-C9-O11-H38 179°; C8-C12-C13-F14 75° | 3.87
5: C1-C2-C4-N5 -138°; C2-C4-N5-C6 65°; C4-C8-C9-O10 58°; C8-C9-O11-H38 -175°; C8-C12-C13-F14 -165° | 6.24

**CC(C)[C@]1(N(C)C)[C@@H](C(F)(F)CSc2cc(O)[nH]n2)[C@@H]1C(=O)O**

1: C1-C2-C4-N5 61°; C2-C4-N5-C6 121°; C4-C8-C9-F10 -81°; C8-C9-C12-S13 -171°; C9-C12-S13-C14 90° | 0.00
2: C1-C2-C4-N5 62°; C2-C4-N5-C6 122°; C4-C8-C9-F10 146°; C8-C9-C12-S13 -176°; C9-C12-S13-C14 -105° | 0.88
3: C1-C2-C4-N5 63°; C2-C4-N5-C6 120°; C4-C8-C9-F10 -77°; C8-C9-C12-S13 47°; C9-C12-S13-C14 58° | 1.10
4: C1-C2-C4-N5 75°; C2-C4-N5-C6 -54°; C4-C8-C9-F10 -58°; C8-C9-C12-S13 82°; C9-C12-S13-C14 -100° | 1.53
5: C1-C2-C4-N5 -95°; C2-C4-N5-C6 -67°; C4-C8-C9-F10 -80°; C8-C9-C12-S13 -176°; C9-C12-S13-C14 90° | 1.78